Isomers, calculated (isolated molecules, 298.15 K, ±0.4 kcal/mol)

C5H9NO3:

| isomer | enthalpy above the lowest of these (kcal/mol) |
| --- | --- |
| CCNC(=O)CC(=O)O | 0.0 |
| CNC(=O)CCC(=O)O | 0.2 |
| CCC(=O)NCC(=O)O | 0.6 |
| CNC(=O)CC(=O)OC | 11.4 |
| CC(=O)CC(=O)NCO | 15.1 |
| CC(=O)CNC(=O)CO | 18.3 |
| COCC(=O)NCC=O | 36.8 |
| O=C(CCO)/N=C/CO | 40.3 |

C17H26N2:

| isomer | enthalpy above the lowest of these (kcal/mol) |
| --- | --- |
| C(#CC1CCC1)/N=N/C1CC[C@H]2CCCC[C@@H]2CC1 | 0.0 |
| C(#CC1CCC1)/N=N/[C@H]1CC[C@@H]2CCCC[C@@H]2CC1 | 0.7 |
| C(#CC1CCC1)/N=N/[C@@H]1CC[C@@H]2CCCC[C@@H]2CC1 | 2.3 |
| C(#CC1CCC1)/N=N\C1CC[C@H]2CCCC[C@@H]2CC1 | 2.5 |

C9H18N2O2:

| isomer | enthalpy above the lowest of these (kcal/mol) |
| --- | --- |
| CC(=O)[C@H](N)C(=O)NCC(C)(C)C | 0.0 |
| CC(=O)CNC(=O)[C@H](N)C(C)(C)C | 3.9 |

C4H11N3O:

| isomer | enthalpy above the lowest of these (kcal/mol) |
| --- | --- |
| NC[C@H](N)CC(N)=O | 0.0 |
| CNCO[C@]1(N)CN1 | 51.0 |
| CN(C)C[C@H](N)N=O | 77.7 |